Enthalpies of homolysis (calculated, gas phase, 298.15 K, from a machine-learned potential, ±0.5 kcal/mol)

**COCCNC(=O)C(N)CC(C)=O**

bond: radicals formed; enthalpy of homolysis (kcal/mol)
C-C: COCCNC(=O)[CH]N + [CH2]C(C)=O; 74.8
C-C: [CH2]OC + [CH2]NC(=O)C(N)CC(C)=O; 81.3
C-C: COCCN[C]=O + CC(=O)C[CH]N; 84.1
C-O: [CH3] + CC(=O)CC(N)C(=O)NCC[O]; 84.3
C-H: COCCNC(=O)[C](N)CC(C)=O + [H]; 84.8
C-N: COCCNC(=O)[CH]CC(C)=O + [NH2]; 84.9
C-C: COCCNC(=O)C(N)C[C]=O + [CH3]; 86.1
C-C: [CH2]C(N)C(=O)NCCOC + C[C]=O; 87.1
C-O: C[O] + [CH2]CNC(=O)C(N)CC(C)=O; 87.7
C-H: COCCNC(=O)C(N)[CH]C(C)=O + [H]; 93.8
C-H: COC[CH]NC(=O)C(N)CC(C)=O + [H]; 94.5
C-H: CO[CH]CNC(=O)C(N)CC(C)=O + [H]; 95.8
C-H: [CH2]OCCNC(=O)C(N)CC(C)=O + [H]; 96.2
C-H: [CH2]C(=O)CC(N)C(=O)NCCOC + [H]; 96.7
C-N: COCC[NH] + CC(=O)CC(N)[C]=O; 101.1
C-N: [CH2]COC + CC(=O)CC(N)C([NH])=O; 101.3
N-H: COCCNC(=O)C([NH])CC(C)=O + [H]; 102.4
N-H: COCC[N]C(=O)C(N)CC(C)=O + [H]; 112.8

**O=C(CF)NCS**

C-S: [CH2]NC(=O)CF + [SH]; 68.6
S-H: O=C(CF)NC[S] + [H]; 88.4
C-C: O=[C]NCS + [CH2]F; 90.0
C-H: O=C(CF)N[CH]S + [H]; 92.1
C-N: [NH]C(=O)CF + [CH2]S; 94.3
C-H: O=C([CH]F)NCS + [H]; 95.2
C-N: O=[C]CF + [NH]CS; 99.8
C-F: [CH2]C(=O)NCS + [F]; 108.0
N-H: O=C(CF)[N]CS + [H]; 111.6

**Clc1ccc(C2CC2)s1**

C-H: Clc1ccc([C]2CC2)s1 + [H]; 94.3
C-Cl: [Cl] + [c]1ccc(C2CC2)s1; 97.7
C-H: Clc1ccc(C2[CH]C2)s1 + [H]; 108.7
C-H: Clc1c[c]c(C2CC2)s1 + [H]; 115.3
C-H: Clc1[c]cc(C2CC2)s1 + [H]; 116.8
C-C: Clc1cc[c]s1 + [CH]1CC1; 117.4

**CC(=O)NC(C)C=O**

C-C: CC(=O)N[CH]C=O + [CH3]; 70.7
C-C: C[CH]NC(C)=O + [CH]=O; 78.3
C-H: C[C](C=O)NC(C)=O + [H]; 78.8
C-N: CC([NH])=O + C[CH]C=O; 87.1
C-C: [CH3] + CC(C=O)N[C]=O; 89.2
C-H: CC(=O)NC(C)[C]=O + [H]; 91.5
C-N: C[C]=O + CC([NH])C=O; 98.2
C-H: [CH2]C(=O)NC(C)C=O + [H]; 98.4
C-H: [CH2]C(C=O)NC(C)=O + [H]; 103.2
N-H: CC(=O)[N]C(C)C=O + [H]; 109.3

**CC(C)(C)c1ccncc1**

C-C: [CH3] + C[C](C)c1ccncc1; 76.2
C-C: C[C](C)C + [c]1ccncc1; 98.6
C-H: [CH2]C(C)(C)c1ccncc1 + [H]; 102.5
C-H: CC(C)(C)c1c[c]ncc1 + [H]; 107.1
C-H: CC(C)(C)c1[c]cncc1 + [H]; 112.0

**CSCNC(=O)C(C)CNC(C)=O**

C-S: C[S] + [CH2]NC(=O)C(C)CNC(C)=O; 67.7
C-S: [CH3] + CC(=O)NCC(C)C(=O)NC[S]; 74.2
C-C: C[CH]C(=O)NCSC + [CH2]NC(C)=O; 79.6
C-C: CSCNC(=O)[CH]CNC(C)=O + [CH3]; 86.0
C-C: CSCNC(=O)C(C)CN[C]=O + [CH3]; 88.9
C-C: CSCN[C]=O + C[CH]CNC(C)=O; 90.2
C-N: [CH2]SC + CC(=O)NCC(C)C([NH])=O; 90.7
C-H: CS[CH]NC(=O)C(C)CNC(C)=O + [H]; 91.2
C-H: CSCNC(=O)[C](C)CNC(C)=O + [H]; 92.7
C-H: [CH2]SCNC(=O)C(C)CNC(C)=O + [H]; 92.9
C-H: CSCNC(=O)C(C)[CH]NC(C)=O + [H]; 93.5
C-N: CSCNC(=O)C(C)C[NH] + C[C]=O; 98.2
C-H: [CH2]C(=O)NCC(C)C(=O)NCSC + [H]; 98.4
C-N: CSC[NH] + CC(=O)NCC(C)[C]=O; 98.6
C-N: [CH2]C(C)C(=O)NCSC + CC([NH])=O; 99.4
C-H: [CH2]C(CNC(C)=O)C(=O)NCSC + [H]; 102.1
N-H: CSC[N]C(=O)C(C)CNC(C)=O + [H]; 107.9
N-H: CSCNC(=O)C(C)C[N]C(C)=O + [H]; 110.1

**FCC=Cc1cccc(-c2ccccc2)c1**

C-H: F[CH]C=Cc1cccc(-c2ccccc2)c1 + [H]; 79.9
C-F: [F] + [CH2]C=Cc1cccc(-c2ccccc2)c1; 92.8
C-C: [CH2]F + [CH]=Cc1cccc(-c2ccccc2)c1; 103.3
C-H: FCC=[C]c1cccc(-c2ccccc2)c1 + [H]; 104.5
C-H: FC[C]=Cc1cccc(-c2ccccc2)c1 + [H]; 110.0
C-H: FCC=Cc1[c]c(-c2ccccc2)ccc1 + [H]; 112.1
C-H: FCC=Cc1cccc(-c2[c]cccc2)c1 + [H]; 112.5
C-H: FCC=Cc1[c]ccc(-c2ccccc2)c1 + [H]; 112.5
C-H: FCC=Cc1cccc(-c2c[c]ccc2)c1 + [H]; 112.6
C-H: FCC=Cc1c[c]cc(-c2ccccc2)c1 + [H]; 112.7
C-H: FCC=Cc1cc[c]c(-c2ccccc2)c1 + [H]; 112.9
C-H: FCC=Cc1cccc(-c2cc[c]cc2)c1 + [H]; 113.0
C-C: [CH]=CCF + [c]1cccc(-c2ccccc2)c1; 117.1
C-C: FCC=Cc1c[c]ccc1 + [c]1ccccc1; 118.1

**CC(=O)NC1C=CC=CC=C1**

C-N: CC([NH])=O + [CH]1C=CC=CC=C1; 69.3
C-H: CC(=O)N[C]1C=CC=CC=C1 + [H]; 72.1
C-C: [CH3] + O=[C]NC1C=CC=CC=C1; 88.0
C-N: C[C]=O + [NH]C1C=CC=CC=C1; 95.9
C-H: [CH2]C(=O)NC1C=CC=CC=C1 + [H]; 98.5
C-H: CC(=O)NC1C=[C]C=CC=C1 + [H]; 107.0
N-H: CC(=O)[N]C1C=CC=CC=C1 + [H]; 108.4
C-H: CC(=O)NC1C=C[C]=CC=C1 + [H]; 108.7
C-H: CC(=O)NC1[C]=CC=CC=C1 + [H]; 109.4